# Bond strengths, computed (isolated molecules, 298.15 K, ±0.03 eV)

## CC(=O)N1CC(O)CC1=O

bond,radicals formed,bond dissociation enthalpy (eV)
O-H,CC(=O)N1CC([O])CC1=O + [H] (hydrogen atom),4.636
C-N,C[C]=O (acetyl radical) + O=C1CC(O)C[N]1,4.341
C-H,[CH2]C(=O)N1CC(O)CC1=O + [H] (hydrogen atom),4.243
C-H,CC(=O)N1CC(O)[CH]C1=O + [H] (hydrogen atom),4.203
C-H,CC(=O)N1C[C](O)CC1=O + [H] (hydrogen atom),4.150
C-H,CC(=O)N1[CH]C(O)CC1=O + [H] (hydrogen atom),4.121
C-O,CC(=O)N1C[CH]CC1=O + [OH] (hydroxyl radical),4.069
C-C,[CH3] (methyl radical) + O=[C]N1CC(O)CC1=O,3.969

## CC(=O)N1CC(c2ccccc2)CC1=O

bond,radicals formed,bond dissociation enthalpy (eV)
C-H,CC(=O)N1CC(c2cc[c]cc2)CC1=O + [H] (hydrogen atom),4.907
C-H,CC(=O)N1CC(c2c[c]ccc2)CC1=O + [H] (hydrogen atom),4.891
C-H,CC(=O)N1CC(c2[c]cccc2)CC1=O + [H] (hydrogen atom),4.854
C-C,CC(=O)N1C[CH]CC1=O + [c]1ccccc1 (phenyl radical),4.360
C-N,C[C]=O (acetyl radical) + O=C1CC(c2ccccc2)C[N]1,4.317
C-H,[CH2]C(=O)N1CC(c2ccccc2)CC1=O + [H] (hydrogen atom),4.239
C-H,CC(=O)N1[CH]C(c2ccccc2)CC1=O + [H] (hydrogen atom),4.117
C-H,CC(=O)N1CC(c2ccccc2)[CH]C1=O + [H] (hydrogen atom),4.104
C-C,[CH3] (methyl radical) + O=[C]N1CC(c2ccccc2)CC1=O,3.948
C-H,CC(=O)N1C[C](c2ccccc2)CC1=O + [H] (hydrogen atom),3.675

## CC(=O)NC1CC(=O)N(C(C)(C)C)C1

bond,radicals formed,bond dissociation enthalpy (eV)
N-H,CC(=O)[N]C1CC(=O)N(C(C)(C)C)C1 + [H] (hydrogen atom),4.680
C-H,[CH2]C(C)(C)N1CC(NC(C)=O)CC1=O + [H] (hydrogen atom),4.458
C-H,[CH2]C(=O)NC1CC(=O)N(C(C)(C)C)C1 + [H] (hydrogen atom),4.268
C-N,C[C]=O (acetyl radical) + CC(C)(C)N1CC([NH])CC1=O,4.210
C-H,CC(=O)NC1[CH]C(=O)N(C(C)(C)C)C1 + [H] (hydrogen atom),4.187
C-N,CC([NH])=O + CC(C)(C)N1C[CH]CC1=O,4.133
C-H,CC(=O)N[C]1CC(=O)N(C(C)(C)C)C1 + [H] (hydrogen atom),4.069
C-H,CC(=O)NC1[CH]N(C(C)(C)C)C(=O)C1 + [H] (hydrogen atom),4.025
C-N,CC(=O)NC1C[N]C(=O)C1 + C[C](C)C (tert-butyl radical),4.006
C-C,[CH3] (methyl radical) + CC(C)(C)N1CC(N[C]=O)CC1=O,3.853
C-C,C[C](C)N1CC(NC(C)=O)CC1=O + [CH3] (methyl radical),3.631